Effects of one substituent (computed, gas phase, 298.15 K, ±2 kJ/mol)

**Bond dissociation enthalpy**

substituent	molecule	product	bond dissociation enthalpy (kJ/mol)
dimethylamino	CC(C)c1cccc(NCN(C)C)c1	CC(C)c1[c]c(NCN(C)C)ccc1 + [H]	470
acetamido	CC(=O)NCNc1cccc(C(C)C)c1	CC(=O)NCNc1[c]c(C(C)C)ccc1 + [H]	472
cyano	CC(C)c1cccc(NCC#N)c1	CC(C)c1[c]c(NCC#N)ccc1 + [H]	467
cyclopropyl	CC(C)c1cccc(NCC2CC2)c1	CC(C)c1[c]c(NCC2CC2)ccc1 + [H]	468
methylsulfonyl	CC(C)c1cccc(NCS(C)(=O)=O)c1	CC(C)c1[c]c(NCS(C)(=O)=O)ccc1 + [H]	465
trifluoromethyl	CC(C)c1cccc(NCC(F)(F)F)c1	CC(C)c1[c]c(NCC(F)(F)F)ccc1 + [H]	465
aminomethyl	CC(C)c1cccc(NCCN)c1	CC(C)c1[c]c(NCCN)ccc1 + [H]	468
chloro	CC(C)c1cccc(NCCl)c1	CC(C)c1[c]c(NCCl)ccc1 + [H]	469
vinyl	C=CCNc1cccc(C(C)C)c1	C=CCNc1[c]c(C(C)C)ccc1 + [H]	469
methyl	CCNc1cccc(C(C)C)c1	CCNc1[c]c(C(C)C)ccc1 + [H]	468
hydroxymethyl	CC(C)c1cccc(NCCO)c1	CC(C)c1[c]c(NCCO)ccc1 + [H]	466
phenyl	CC(C)c1cccc(NCc2ccccc2)c1	CC(C)c1[c]c(NCc2ccccc2)ccc1 + [H]	465

substituent	molecule	product	bond dissociation enthalpy (kJ/mol)
carboxymethyl	C=CCCCCCC(=O)O	[CH2]CCC=C + [CH2]CC(=O)O	374
methylsulfonyl	C=CCCCCS(C)(=O)=O	[CH2]CCC=C + [CH2]S(C)(=O)=O	389
methyl	C=CCCCCC	[CH2]CCC=C + [CH2]C	370
trifluoromethoxy	C=CCCCCOC(F)(F)F	[CH2]CCC=C + [CH2]OC(F)(F)F	383
isopropyl	C=CCCCCC(C)C	[CH2]CCC=C + [CH2]C(C)C	371
tert-butyl	C=CCCCCC(C)(C)C	[CH2]CCC=C + [CH2]C(C)(C)C	372
carbamoyl	C=CCCCCC(N)=O	[CH2]CCC=C + [CH2]C(N)=O	362
trifluoromethyl	C=CCCCCC(F)(F)F	[CH2]CCC=C + [CH2]C(F)(F)F	390
acetoxy	C=CCCCCOC(C)=O	[CH2]CCC=C + [CH2]OC(C)=O	375
bromo	C=CCCCCBr	[CH2]CCC=C + [CH2]Br	377
H	C=CCCCC	[CH2]CCC=C + [CH3]	374
formyl	C=CCCCCC=O	[CH2]CCC=C + [CH2]C=O	346

**Hydrolysis of the C(=O)-O bond with O**

substituent	molecule	product	reaction enthalpy (kJ/mol)
hydroxy	NCCC(=O)OCO	NCCC(=O)O + OCO	14
carbamoyl	NCCC(=O)OCC(N)=O	NC(=O)CO + NCCC(=O)O	17
isopropyl	CC(C)COC(=O)CCN	CC(C)CO + NCCC(=O)O	20
formyl	NCCC(=O)OCC=O	NCCC(=O)O + O=CCO	3
fluoro	NCCC(=O)OCF	NCCC(=O)O + OCF	-1
methylthio	CSCOC(=O)CCN	CSCO + NCCC(=O)O	6
H	COC(=O)CCN	CO + NCCC(=O)O	20
acetamido	CC(=O)NCOC(=O)CCN	CC(=O)NCO + NCCC(=O)O	10
aminomethyl	NCCOC(=O)CCN	NCCC(=O)O + NCCO	11
bromo	NCCC(=O)OCBr	NCCC(=O)O + OCBr	4
chloro	NCCC(=O)OCCl	NCCC(=O)O + OCCl	3
methylsulfonyl	CS(=O)(=O)COC(=O)CCN	CS(=O)(=O)CO + NCCC(=O)O	4